**Computed conformers (gas phase, atoms numbered as in the SMILES, hydrogens last, ±0.1 kcal/mol)**

CC(=O)Nc1cc(C(N)=O)oc1N(C(N)=O)C(=O)CC(=O)O:

conformer: shape | ΔE (kcal/mol)
1: C1-C2-N4-C5 -172°; C2-N4-C5-C6 -107°; C6-C7-C8-N9 179°; C7-C8-N9-H28 -1°; O11-C12-N13-C14 76°; hydrogen bond N15-H···O3 1.91 Å | 0.00
2: C1-C2-N4-C5 -177°; C2-N4-C5-C6 11°; C6-C7-C8-N9 178°; C7-C8-N9-H28 -173°; O11-C12-N13-C14 -94°; hydrogen bond N4-H···O21 2.08 Å | 0.99
3: C1-C2-N4-C5 -176°; C2-N4-C5-C6 33°; C6-C7-C8-N9 -163°; C7-C8-N9-H28 25°; O11-C12-N13-C14 120°; hydrogen bond N4-H···O16 2.07 Å; hydrogen bond N9-H···O21 2.05 Å; hydrogen bond N15-H···O18 1.84 Å | 1.65
4: C1-C2-N4-C5 178°; C2-N4-C5-C6 158°; C6-C7-C8-N9 -179°; C7-C8-N9-H28 -9°; O11-C12-N13-C14 110°; hydrogen bond N15-H···O18 1.85 Å | 3.52
5: C1-C2-N4-C5 -177°; C2-N4-C5-C6 12°; C6-C7-C8-N9 178°; C7-C8-N9-H28 -174°; O11-C12-N13-C14 -90° | 5.83

CC(=O)Nc1ccnc(OC(F)(F)F)c1:

1: C1-C2-N4-C5 -178°; C2-N4-C5-C6 179°; N8-C9-O10-C11 -1°; C9-O10-C11-F12 -180° | 0.00
2: C1-C2-N4-C5 177°; C2-N4-C5-C6 -1°; N8-C9-O10-C11 1°; C9-O10-C11-F12 179° | 0.11
3: C1-C2-N4-C5 177°; C2-N4-C5-C6 -1°; N8-C9-O10-C11 2°; C9-O10-C11-F12 61° | 0.11
4: C1-C2-N4-C5 -180°; C2-N4-C5-C6 0°; N8-C9-O10-C11 0°; C9-O10-C11-F12 62° | 0.17
5: C1-C2-N4-C5 -178°; C2-N4-C5-C6 -1°; N8-C9-O10-C11 -180°; C9-O10-C11-F12 180° | 1.70

C[P@@](CB(O)O)[C@@H]1CCC[C@@](O)(F)CC1:

1: C1-P2-C3-B4 -168°; P2-C3-B4-O5 36°; C3-B4-O5-H21 -6°; C3-B4-O6-H22 -178°; C1-P2-C7-C8 -172° | 0.00
2: C1-P2-C3-B4 -77°; P2-C3-B4-O5 -33°; C3-B4-O5-H21 3°; C3-B4-O6-H22 0°; C1-P2-C7-C8 -46° | 1.39
3: C1-P2-C3-B4 -75°; P2-C3-B4-O5 -37°; C3-B4-O5-H21 4°; C3-B4-O6-H22 0°; C1-P2-C7-C8 -59° | 1.85
4: C1-P2-C3-B4 59°; P2-C3-B4-O5 98°; C3-B4-O5-H21 -179°; C3-B4-O6-H22 -180°; C1-P2-C7-C8 -167° | 2.35
5: C1-P2-C3-B4 168°; P2-C3-B4-O5 74°; C3-B4-O5-H21 -179°; C3-B4-O6-H22 180°; C1-P2-C7-C8 -58° | 3.08

C[P@@](CB(O)O)[C@@H]1CCC[C@](O)(F)CC1:

1: C1-P2-C3-B4 64°; P2-C3-B4-O5 98°; C3-B4-O5-H21 1°; C3-B4-O6-H22 180°; C1-P2-C7-C8 -174° | 0.00
2: C1-P2-C3-B4 -171°; P2-C3-B4-O5 34°; C3-B4-O5-H21 -5°; C3-B4-O6-H22 0°; C1-P2-C7-C8 -160° | 0.54
3: C1-P2-C3-B4 -70°; P2-C3-B4-O5 -41°; C3-B4-O5-H21 3°; C3-B4-O6-H22 0°; C1-P2-C7-C8 -160° | 0.63
4: C1-P2-C3-B4 65°; P2-C3-B4-O5 100°; C3-B4-O5-H21 -179°; C3-B4-O6-H22 180°; C1-P2-C7-C8 -170° | 3.59

C[P@@](CB(O)O)[C@H]1CCC[C@@](O)(F)CC1:

1: C1-P2-C3-B4 61°; P2-C3-B4-O5 -83°; C3-B4-O5-H21 -2°; C3-B4-O6-H22 -179°; C1-P2-C7-C8 65° | 0.00
2: C1-P2-C3-B4 -72°; P2-C3-B4-O5 -37°; C3-B4-O5-H21 3°; C3-B4-O6-H22 0°; C1-P2-C7-C8 62° | 1.33
3: C1-P2-C3-B4 -76°; P2-C3-B4-O5 -35°; C3-B4-O5-H21 3°; C3-B4-O6-H22 0°; C1-P2-C7-C8 172° | 1.87
4: C1-P2-C3-B4 -75°; P2-C3-B4-O5 145°; C3-B4-O5-H21 0°; C3-B4-O6-H22 4°; C1-P2-C7-C8 -171° | 2.35
5: C1-P2-C3-B4 -145°; P2-C3-B4-O5 93°; C3-B4-O5-H21 -176°; C3-B4-O6-H22 178°; C1-P2-C7-C8 70° | 5.61

C[P@@](CB(O)O)[C@H]1CCC[C@](O)(F)CC1:

1: C1-P2-C3-B4 -171°; P2-C3-B4-O5 35°; C3-B4-O5-H21 -5°; C3-B4-O6-H22 -178°; C1-P2-C7-C8 75° | 0.00
2: C1-P2-C3-B4 -79°; P2-C3-B4-O5 -31°; C3-B4-O5-H21 3°; C3-B4-O6-H22 0°; C1-P2-C7-C8 -59° | 3.06
3: C1-P2-C3-B4 -171°; P2-C3-B4-O5 36°; C3-B4-O5-H21 -5°; C3-B4-O6-H22 0°; C1-P2-C7-C8 66° | 3.40
4: C1-P2-C3-B4 60°; P2-C3-B4-O5 96°; C3-B4-O5-H21 3°; C3-B4-O6-H22 -3°; C1-P2-C7-C8 63° | 3.66
5: C1-P2-C3-B4 50°; P2-C3-B4-O5 -90°; C3-B4-O5-H21 179°; C3-B4-O6-H22 -179°; C1-P2-C7-C8 71° | 6.26